**Calculated effects of one substituent (gas phase, 298.15 K, from a machine-learned potential, ±0.02 eV)**

**Deprotonation enthalpy**

substituent: molecule; product; deprotonation enthalpy (eV)
- cyano: COc1ccc(CC(O)C#N)cc1; COc1ccc(CC([O-])C#N)cc1; 15.310
- hydroxy: COc1ccc(CC(O)O)cc1; COc1ccc(CC([O-])O)cc1; 15.618
- hydroxymethyl: COc1ccc(CC(O)CO)cc1; COc1ccc(CC([O-])CO)cc1; 15.646
- fluoromethyl: COc1ccc(CC(O)CF)cc1; COc1ccc(CC([O-])CF)cc1; 15.749
- trimethylsilyl: COc1ccc(CC(O)[Si](C)(C)C)cc1; COc1ccc(CC([O-])[Si](C)(C)C)cc1; 15.886
- amino: COc1ccc(CC(N)O)cc1; COc1ccc(CC(N)[O-])cc1; 15.903
- H: COc1ccc(CCO)cc1; COc1ccc(CC[O-])cc1; 16.159

**Hydration of the carbonyl group with O**

substituent: molecule; product; reaction enthalpy (eV)
- fluoro: O=C1CCCC1F; OC1(O)CCCC1F; -0.348
- nitro: O=C1CCCC1[N+](=O)[O-]; O=[N+]([O-])C1CCCC1(O)O; -0.347
- trifluoromethoxy: O=C1CCCC1OC(F)(F)F; OC1(O)CCCC1OC(F)(F)F; -0.346
- phenoxy: O=C1CCCC1Oc1ccccc1; OC1(O)CCCC1Oc1ccccc1; -0.313
- amino: NC1CCCC1=O; NC1CCCC1(O)O; -0.304
- chloro: O=C1CCCC1Cl; OC1(O)CCCC1Cl; -0.298
- methylsulfonyl: CS(=O)(=O)C1CCCC1=O; CS(=O)(=O)C1CCCC1(O)O; -0.284
- mercapto: O=C1CCCC1S; OC1(O)CCCC1S; -0.280
- acetamido: CC(=O)NC1CCCC1=O; CC(=O)NC1CCCC1(O)O; -0.277
- bromo: O=C1CCCC1Br; OC1(O)CCCC1Br; -0.264
- propynyl: CC#CC1CCCC1=O; CC#CC1CCCC1(O)O; -0.263
- carboxy: O=C(O)C1CCCC1=O; O=C(O)C1CCCC1(O)O; -0.260
- hydroxy: O=C1CCCC1O; OC1CCCC1(O)O; -0.254
- 4-aminophenyl: Nc1ccc(C2CCCC2=O)cc1; Nc1ccc(C2CCCC2(O)O)cc1; -0.244
- aminomethyl: NCC1CCCC1=O; NCC1CCCC1(O)O; -0.243
- methylthio: CSC1CCCC1=O; CSC1CCCC1(O)O; -0.239
- methoxymethyl: COCC1CCCC1=O; COCC1CCCC1(O)O; -0.237
- 2-hydroxyethyl: O=C1CCCC1CCO; OCCC1CCCC1(O)O; -0.236
- 4-fluorophenyl: O=C1CCCC1c1ccc(F)cc1; OC1(O)CCCC1c1ccc(F)cc1; -0.235
- 4-methoxyphenyl: COc1ccc(C2CCCC2=O)cc1; COc1ccc(C2CCCC2(O)O)cc1; -0.229
- 4-methylphenyl: Cc1ccc(C2CCCC2=O)cc1; Cc1ccc(C2CCCC2(O)O)cc1; -0.229
- 4-(trifluoromethyl)phenyl: O=C1CCCC1c1ccc(C(F)(F)F)cc1; OC1(O)CCCC1c1ccc(C(F)(F)F)cc1; -0.227
- 4-pyridyl: O=C1CCCC1c1ccncc1; OC1(O)CCCC1c1ccncc1; -0.226
- difluoromethyl: O=C1CCCC1C(F)F; OC1(O)CCCC1C(F)F; -0.226
- 4-cyanophenyl: N#Cc1ccc(C2CCCC2=O)cc1; N#Cc1ccc(C2CCCC2(O)O)cc1; -0.224
- phenyl: O=C1CCCC1c1ccccc1; OC1(O)CCCC1c1ccccc1; -0.223
- 4-nitrophenyl: O=C1CCCC1c1ccc([N+](=O)[O-])cc1; O=[N+]([O-])c1ccc(C2CCCC2(O)O)cc1; -0.223
- 4-chlorophenyl: O=C1CCCC1c1ccc(Cl)cc1; OC1(O)CCCC1c1ccc(Cl)cc1; -0.216
- cyanomethyl: N#CCC1CCCC1=O; N#CCC1CCCC1(O)O; -0.210
- isopropenyl: C=C(C)C1CCCC1=O; C=C(C)C1CCCC1(O)O; -0.206
- propargyl: C#CCC1CCCC1=O; C#CCC1CCCC1(O)O; -0.201
- cyclopropyl: O=C1CCCC1C1CC1; OC1(O)CCCC1C1CC1; -0.197
- allyl: C=CCC1CCCC1=O; C=CCC1CCCC1(O)O; -0.179
- hydroxymethyl: O=C1CCCC1CO; OCC1CCCC1(O)O; -0.155
- carbamoyl: NC(=O)C1CCCC1=O; NC(=O)C1CCCC1(O)O; -0.146
- H: O=C1CCCC1; OC1(O)CCCC1; -0.129
- ethyl: CCC1CCCC1=O; CCC1CCCC1(O)O; -0.126
- isopropyl: CC(C)C1CCCC1=O; CC(C)C1CCCC1(O)O; -0.101
- trimethylsilyl: C[Si](C)(C)C1CCCC1=O; C[Si](C)(C)C1CCCC1(O)O; -0.042
- tert-butyl: CC(C)(C)C1CCCC1=O; CC(C)(C)C1CCCC1(O)O; -0.017

**Proton affinity**

substituent: molecule; product; proton affinity (eV)
- cyano: N#Cc1cccc(Cl)n1; N#Cc1cccc(Cl)[nH+]1; 8.799
- nitro: O=[N+]([O-])c1cccc(Cl)n1; O=[N+]([O-])c1cccc(Cl)[nH+]1; 8.814
- fluoro: Fc1cccc(Cl)n1; Fc1cccc(Cl)[nH+]1; 8.905
- trifluoromethyl: FC(F)(F)c1cccc(Cl)n1; FC(F)(F)c1cccc(Cl)[nH+]1; 8.937
- methylsulfonyl: CS(=O)(=O)c1cccc(Cl)n1; CS(=O)(=O)c1cccc(Cl)[nH+]1; 9.080
- chloro: Clc1cccc(Cl)n1; Clc1cccc(Cl)[nH+]1; 9.099
- bromo: Clc1cccc(Br)n1; Clc1cccc(Br)[nH+]1; 9.142
- hydroxy: Oc1cccc(Cl)n1; Oc1cccc(Cl)[nH+]1; 9.190
- formyl: O=Cc1cccc(Cl)n1; O=Cc1cccc(Cl)[nH+]1; 9.193
- carboxy: O=C(O)c1cccc(Cl)n1; O=C(O)c1cccc(Cl)[nH+]1; 9.232
- mercapto: Sc1cccc(Cl)n1; Sc1cccc(Cl)[nH+]1; 9.269
- carbamoyl: NC(=O)c1cccc(Cl)n1; NC(=O)c1cccc(Cl)[nH+]1; 9.273
- H: Clc1ccccn1; Clc1cccc[nH+]1; 9.350
- acetyl: CC(=O)c1cccc(Cl)n1; CC(=O)c1cccc(Cl)[nH+]1; 9.368
- ethynyl: C#Cc1cccc(Cl)n1; C#Cc1cccc(Cl)[nH+]1; 9.389
- methoxy: COc1cccc(Cl)n1; COc1cccc(Cl)[nH+]1; 9.396
- methylthio: CSc1cccc(Cl)n1; CSc1cccc(Cl)[nH+]1; 9.433
- vinyl: C=Cc1cccc(Cl)n1; C=Cc1cccc(Cl)[nH+]1; 9.474
- acetoxy: CC(=O)Oc1cccc(Cl)n1; CC(=O)Oc1cccc(Cl)[nH+]1; 9.493
- methoxycarbonyl: COC(=O)c1cccc(Cl)n1; COC(=O)c1cccc(Cl)[nH+]1; 9.509
- amino: Nc1cccc(Cl)n1; Nc1cccc(Cl)[nH+]1; 9.535
- ethyl: CCc1cccc(Cl)n1; CCc1cccc(Cl)[nH+]1; 9.565
- cyclopropyl: Clc1cccc(C2CC2)n1; Clc1cccc(C2CC2)[nH+]1; 9.569
- isopropyl: CC(C)c1cccc(Cl)n1; CC(C)c1cccc(Cl)[nH+]1; 9.598
- hydroxymethyl: OCc1cccc(Cl)n1; OCc1cccc(Cl)[nH+]1; 9.606
- phenyl: Clc1cccc(-c2ccccc2)n1; Clc1cccc(-c2ccccc2)[nH+]1; 9.634
- tert-butyl: CC(C)(C)c1cccc(Cl)n1; CC(C)(C)c1cccc(Cl)[nH+]1; 9.654
- acetamido: CC(=O)Nc1cccc(Cl)n1; CC(=O)Nc1cccc(Cl)[nH+]1; 9.667
- benzyl: Clc1cccc(Cc2ccccc2)n1; Clc1cccc(Cc2ccccc2)[nH+]1; 9.772
- dimethylamino: CN(C)c1cccc(Cl)n1; CN(C)c1cccc(Cl)[nH+]1; 9.807
- aminomethyl: NCc1cccc(Cl)n1; NCc1cccc(Cl)[nH+]1; 9.866